Proton affinities, computed (gas phase, 298.15 K, machine-learned potential, ±0.02 eV)

[SiH3]c1ccno1

{"ion_formed": "[SiH3]c1cc[nH+]o1", "atom": "N", "proton_affinity_ev": 8.915}

c1c(C2CO2)noc1C1CO1

{"ion_formed": "c1c(C2CO2)[nH+]oc1C1CO1", "atom": "N", "proton_affinity_ev": 9.072}
{"ion_formed": "c1c(C2C[OH+]2)noc1C1CO1", "atom": "O", "proton_affinity_ev": 8.331}

c1cc(-c2ccno2)ccn1

{"ion_formed": "c1cc(-c2cc[nH+]cc2)on1", "atom": "N", "proton_affinity_ev": 9.624}
{"ion_formed": "c1cc(-c2cc[nH+]o2)ccn1", "atom": "N", "proton_affinity_ev": 8.865}

c1cc(-c2ccon2)ccn1

{"ion_formed": "c1cc(-c2ccon2)cc[nH+]1", "atom": "N", "proton_affinity_ev": 9.705}
{"ion_formed": "c1cc(-c2cco[nH+]2)ccn1", "atom": "N", "proton_affinity_ev": 8.851}

c1cc(C2CC2)no1

{"ion_formed": "c1cc(C2CC2)[nH+]o1", "atom": "N", "proton_affinity_ev": 9.191}

c1cc(C2CCC2)on1

{"ion_formed": "c1cc(C2CCC2)o[nH+]1", "atom": "N", "proton_affinity_ev": 9.128}

c1cc(C2CO2)on1

{"ion_formed": "c1cc(C2CO2)o[nH+]1", "atom": "N", "proton_affinity_ev": 8.883}
{"ion_formed": "c1cc(C2C[OH+]2)on1", "atom": "O", "proton_affinity_ev": 8.092}

c1ccc(-c2cc(C3CC3)on2)cc1

{"ion_formed": "c1ccc(-c2cc(C3CC3)o[nH+]2)cc1", "atom": "N", "proton_affinity_ev": 9.512}